Relaxed molecules: calculated positions (Å); atoms in the order of the SMILES, hydrogens last

S1: at (1.894, -0.113, -0.327)
C2: at (0.198, 0.257, -0.551)
C3: at (-0.783, -0.036, 0.297)
Cl4: at (-2.423, 0.383, -0.037)
H5: at (1.767, -0.716, 0.860)
H6: at (-0.011, 0.772, -1.479)
H7: at (-0.642, -0.546, 1.237)

Bonds of each atom but hydrogen, with their lengths:
S1: C2 1.750, H5 1.337
C2: S1 1.750, C3 1.329, H6 1.082
C3: C2 1.329, Cl4 1.725, H7 1.079
Cl4: C3 1.725

Double bond: C2=C3

C2=C3 E: S1 and Cl4 on opposite sides

SMILES: S/C=C/Cl


O1: at (1.893, -1.526, -2.383)
C2: at (0.966, -0.862, -2.792)
C3: at (-0.072, -0.241, -1.907)
C4: at (0.236, -0.406, -0.430)
O5: at (0.290, -1.771, -0.058)
C6: at (-0.841, 0.227, 0.431)
O7: at (-0.936, 1.588, 0.073)
C8: at (-0.522, 0.079, 1.900)
C9: at (0.344, 1.039, 2.574)
O10: at (-1.086, 1.112, 2.720)
H11: at (0.846, -0.693, -3.875)
H12: at (-1.034, -0.705, -2.149)
H13: at (-0.166, 0.816, -2.165)
H14: at (1.186, 0.091, -0.207)
H15: at (1.023, -2.153, -0.551)
H16: at (-1.788, -0.291, 0.233)
H17: at (-1.374, 2.025, 0.812)
H18: at (-0.611, -0.920, 2.303)
H19: at (0.871, 0.740, 3.469)
H20: at (0.778, 1.850, 2.003)

Bonds of each atom but hydrogen, with their lengths:
O1: C2 1.211
C2: O1 1.211, C3 1.499, H11 1.103
C3: C2 1.499, C4 1.518, H12 1.095, H13 1.092
C4: C3 1.518, O5 1.416, C6 1.517, H14 1.095
O5: C4 1.416, H15 0.962
C6: C4 1.517, O7 1.410, C8 1.511, H16 1.097
O7: C6 1.410, H17 0.964
C8: C6 1.511, C9 1.458, O10 1.434, H18 1.081
C9: C8 1.458, O10 1.439, H19 1.081, H20 1.083
O10: C8 1.434, C9 1.439

Double bond: O1=C2

C4 [C@H]: H14, O5, C6 anticlockwise seen from C3
C6 [C@H]: H16, O7, C8 anticlockwise seen from C4

SMILES: O=CC[C@H](O)[C@H](O)[C@H]1CO1


C1: at (0.488, 1.932, 2.489)
C2: at (0.290, 1.687, 1.192)
C3: at (0.681, 2.673, 0.129)
C4: at (-0.343, 0.395, 0.748)
C5: at (-1.603, 0.615, -0.100)
O6: at (-1.172, 0.628, -1.470)
C7: at (0.050, 0.057, -1.589)
O8: at (0.602, -0.050, -2.646)
C9: at (0.537, -0.405, -0.227)
C10: at (0.353, -1.900, -0.065)
C11: at (0.684, -2.860, -1.168)
C12: at (-0.752, -2.644, -0.770)
H13: at (0.942, 2.856, 2.821)
H14: at (0.201, 1.216, 3.246)
H15: at (1.114, 3.566, 0.575)
H16: at (-0.180, 2.969, -0.473)
H17: at (1.413, 2.248, -0.560)
H18: at (-0.583, -0.200, 1.628)
H19: at (-2.318, -0.197, 0.029)
H20: at (-2.093, 1.565, 0.098)
H21: at (1.594, -0.156, -0.130)
H22: at (0.580, -2.240, 0.938)
H23: at (0.998, -2.439, -2.111)
H24: at (1.151, -3.792, -0.893)
H25: at (-1.375, -2.096, -1.462)
H26: at (-1.257, -3.428, -0.227)

Bonds of each atom but hydrogen, with their lengths:
C1: C2 1.335, H13 1.082, H14 1.081
C2: C1 1.335, C3 1.502, C4 1.506
C3: C2 1.502, H15 1.088, H16 1.091, H17 1.091
C4: C2 1.506, C5 1.535, C9 1.538, H18 1.089
C5: C4 1.535, O6 1.436, H19 1.090, H20 1.087
O6: C5 1.436, C7 1.354
C7: O6 1.354, O8 1.197, C9 1.518
O8: C7 1.197
C9: C4 1.538, C7 1.518, C10 1.515, H21 1.090
C10: C9 1.515, C11 1.499, C12 1.507, H22 1.083
C11: C10 1.499, C12 1.506, H23 1.079, H24 1.078
C12: C10 1.507, C11 1.506, H25 1.080, H26 1.079

Double bonds: C1=C2, C7=O8

SMILES: C=C(C)[C@H]1COC(=O)[C@@H]1C1CC1


O1: at (1.503, -0.548, -1.867)
C2: at (0.306, -0.451, -1.809)
O3: at (-0.440, 0.036, -2.819)
C4: at (-0.558, -0.835, -0.630)
C5: at (0.266, -1.495, 0.475)
C6: at (0.867, -0.319, 1.233)
N7: at (-0.218, 0.659, 1.153)
N8: at (0.069, 1.950, 1.478)
O9: at (-0.733, 2.805, 1.126)
O10: at (1.087, 2.138, 2.128)
C11: at (-1.142, 0.421, 0.040)
H12: at (0.174, 0.280, -3.524)
H13: at (-1.357, -1.472, -1.006)
H14: at (-0.395, -2.064, 1.128)
H15: at (1.032, -2.156, 0.080)
H16: at (1.761, 0.064, 0.740)
H17: at (1.101, -0.539, 2.269)
H18: at (-2.144, 0.240, 0.421)
H19: at (-1.179, 1.287, -0.615)

Bonds of each atom but hydrogen, with their lengths:
O1: C2 1.202
C2: O1 1.202, O3 1.347, C4 1.511
O3: C2 1.347, H12 0.966
C4: C2 1.511, C5 1.528, C11 1.539, H13 1.089
C5: C4 1.528, C6 1.523, H14 1.090, H15 1.086
C6: C5 1.523, N7 1.463, H16 1.090, H17 1.085
N7: C6 1.463, N8 1.362, C11 1.466
N8: N7 1.362, O9 1.224, O10 1.222
O9: N8 1.224
O10: N8 1.222
C11: C4 1.539, N7 1.466, H18 1.087, H19 1.086

Double bonds: O1=C2, N8=O9

SMILES: O=C(O)[C@H]1CCN([N+](=O)[O-])C1


C1: at (-3.636, 0.033, 1.442)
C2: at (-2.831, -1.014, 0.673)
C3: at (-1.385, -0.678, 0.607)
C4: at (-0.548, -0.337, -0.402)
C5: at (0.704, -0.133, 0.247)
C6: at (1.971, 0.246, -0.353)
C7: at (2.201, 0.580, -1.663)
C8: at (3.560, 0.900, -1.917)
C9: at (4.330, 0.800, -0.792)
S10: at (3.418, 0.318, 0.573)
N11: at (0.612, -0.335, 1.541)
O12: at (-0.714, -0.684, 1.774)
H13: at (-4.687, -0.247, 1.478)
H14: at (-3.555, 1.007, 0.963)
H15: at (-3.268, 0.124, 2.462)
H16: at (-3.200, -1.107, -0.348)
H17: at (-2.941, -1.989, 1.149)
H18: at (-0.781, -0.251, -1.447)
H19: at (1.423, 0.599, -2.411)
H20: at (3.944, 1.190, -2.881)
H21: at (5.386, 0.981, -0.696)

Bonds of each atom but hydrogen, with their lengths:
C1: C2 1.528, H13 1.088, H14 1.088, H15 1.088
C2: C1 1.528, C3 1.486, H16 1.090, H17 1.091
C3: C2 1.486, C4 1.355, O12 1.346
C4: C3 1.355, C5 1.425, H18 1.074
C5: C4 1.425, C6 1.452, N11 1.313
C6: C5 1.452, C7 1.371, S10 1.719
C7: C6 1.371, C8 1.419, H19 1.079
C8: C7 1.419, C9 1.367, H20 1.077
C9: C8 1.367, S10 1.711, H21 1.076
S10: C6 1.719, C9 1.711
N11: C5 1.313, O12 1.391
O12: C3 1.346, N11 1.391

Aromatic bonds: C3:C4, C3:O12, C4:C5, C5:N11, C6:C7, C6:S10, C7:C8, C8:C9, C9:S10, N11:O12

SMILES: CCc1cc(-c2cccs2)no1


C1: at (-2.632, -1.290, -0.154)
C2: at (-1.543, -0.510, -0.055)
C3: at (-1.337, 0.335, 1.170)
C4: at (-0.586, -0.515, -1.163)
C5: at (0.573, 0.147, -1.336)
C6: at (1.299, 1.100, -0.438)
Si7: at (2.633, 0.202, 0.535)
H8: at (-3.368, -1.330, 0.636)
H9: at (-2.804, -1.901, -1.029)
H10: at (-1.369, 1.397, 0.927)
H11: at (-2.119, 0.133, 1.898)
H12: at (-0.375, 0.129, 1.640)
H13: at (-0.872, -1.176, -1.974)
H14: at (1.097, -0.070, -2.261)
H15: at (1.790, 1.865, -1.043)
H16: at (0.643, 1.616, 0.258)
H17: at (2.009, -0.762, 1.463)
H18: at (3.444, 1.162, 1.314)
H19: at (3.517, -0.532, -0.392)

Bonds of each atom but hydrogen, with their lengths:
C1: C2 1.343, H8 1.080, H9 1.081
C2: C1 1.343, C3 1.502, C4 1.464
C3: C2 1.502, H10 1.090, H11 1.087, H12 1.090
C4: C2 1.464, C5 1.346, H13 1.085
C5: C4 1.346, C6 1.497, H14 1.085
C6: C5 1.497, Si7 1.880, H15 1.092, H16 1.087
Si7: C6 1.880, H17 1.476, H18 1.479, H19 1.476

Double bonds: C1=C2, C4=C5

C4=C5 Z: C2 and C6 on the same side

SMILES: C=C(C)/C=C\C[SiH3]